**Reaction enthalpies from bond strengths (calculated, gas phase, 298.15 K, bond dissociation enthalpies in kJ/mol, from a machine-learned potential, ±2 kJ/mol)**

CC(C)(C)c1cc(Cl)no1 + ClCl -> Cl + CC(C)(C)c1onc(Cl)c1Cl: ΔH -97.3 kJ/mol
  broken: H-C in CC(C)(C)c1cc(Cl)no1 511.6, Cl-Cl in ClCl 242.0
  formed: H-Cl in Cl 431.1, C-Cl in CC(C)(C)c1onc(Cl)c1Cl 419.8